**Conformers, computed (isolated molecules, atoms numbered as in the SMILES, hydrogens last, ±0.4 kJ/mol)**

**C=C(C)/C=C\c1cccc(NC(C)=O)c1**

conformer: shape | relative energy (kJ/mol)
1: C1-C2-C4-C5 -169°; C4-C5-C6-C7 -126°; C9-C10-N11-C12 -2°; C10-N11-C12-C13 -177° | 0.0
2: C1-C2-C4-C5 -179°; C4-C5-C6-C7 -99°; C9-C10-N11-C12 -2°; C10-N11-C12-C13 -176° | 0.7
3: C1-C2-C4-C5 -59°; C4-C5-C6-C7 146°; C9-C10-N11-C12 -179°; C10-N11-C12-C13 179° | 1.7
4: C1-C2-C4-C5 46°; C4-C5-C6-C7 -142°; C9-C10-N11-C12 4°; C10-N11-C12-C13 176° | 2.1
5: C1-C2-C4-C5 47°; C4-C5-C6-C7 42°; C9-C10-N11-C12 -4°; C10-N11-C12-C13 -176° | 3.6

**CS/C(=C/c1cccs1)C1CC1**

1: C1-S2-C3-C4 -114°; C3-C4-C5-C6 22°; S2-C3-C10-C11 3° | 0.0
2: C1-S2-C3-C4 -137°; C3-C4-C5-C6 -21°; S2-C3-C10-C11 114° | 2.0
3: C1-S2-C3-C4 -67°; C3-C4-C5-C6 26°; S2-C3-C10-C11 -128° | 15.6

**C[C@H]1CCC[C@@H](CN)N1**

1: C5-C6-C7-N8 -177°; C6-C7-N8-H23 75°; C1 on C2 equatorial; C7 on C6 equatorial | 0.0
2: C5-C6-C7-N8 175°; C6-C7-N8-H23 154°; C1 on C2 equatorial; C7 on C6 equatorial | 4.0
3: C5-C6-C7-N8 -180°; C6-C7-N8-H23 -68°; C1 on C2 equatorial; C7 on C6 equatorial | 5.6
4: C5-C6-C7-N8 58°; C6-C7-N8-H23 53°; C1 on C2 equatorial; C7 on C6 equatorial | 5.8
5: C5-C6-C7-N8 -64°; C6-C7-N8-H23 -55°; C1 on C2 equatorial; C7 on C6 equatorial | 7.4

**CC(C)(C)CC(=O)[C@H](O)C(F)(F)F**

1: C1-C2-C5-C6 -175°; C2-C5-C6-O7 -75°; C5-C6-C8-O9 -164°; C6-C8-O9-H26 -16°; C6-C8-C10-F11 55°; hydrogen bond O9-H···O7 1.98 Å | 0.0
2: C1-C2-C5-C6 66°; C2-C5-C6-O7 -17°; C5-C6-C8-O9 -179°; C6-C8-O9-H26 -3°; C6-C8-C10-F11 171°; hydrogen bond O9-H···O7 1.93 Å | 0.7
3: C1-C2-C5-C6 -59°; C2-C5-C6-O7 -7°; C5-C6-C8-O9 20°; C6-C8-O9-H26 -180°; C6-C8-C10-F11 -67° | 14.2

**C#CC/C=C/OP(=O)(O)O**

1: C2-C3-C4-C5 0°; C4-C5-O6-P7 156°; C5-O6-P7-O8 43°; O6-P7-O9-H16 152°; O6-P7-O10-H17 -96° | 0.0
2: C2-C3-C4-C5 0°; C4-C5-O6-P7 36°; C5-O6-P7-O8 -58°; O6-P7-O9-H16 107°; O6-P7-O10-H17 -150° | 1.8
3: C2-C3-C4-C5 -1°; C4-C5-O6-P7 179°; C5-O6-P7-O8 -177°; O6-P7-O9-H16 168°; O6-P7-O10-H17 -100° | 4.4
4: C2-C3-C4-C5 -122°; C4-C5-O6-P7 -173°; C5-O6-P7-O8 177°; O6-P7-O9-H16 98°; O6-P7-O10-H17 -164° | 7.3

**C#CC/C=C\OP(=O)(O)O**

1: C2-C3-C4-C5 72°; C4-C5-O6-P7 -129°; C5-O6-P7-O8 -53°; O6-P7-O9-H16 21°; O6-P7-O10-H17 108° | 0.0
2: C2-C3-C4-C5 -99°; C4-C5-O6-P7 52°; C5-O6-P7-O8 -97°; O6-P7-O9-H16 -94°; O6-P7-O10-H17 140° | 3.6
3: C2-C3-C4-C5 -133°; C4-C5-O6-P7 160°; C5-O6-P7-O8 38°; O6-P7-O9-H16 -94°; O6-P7-O10-H17 155° | 5.4
4: C2-C3-C4-C5 -125°; C4-C5-O6-P7 170°; C5-O6-P7-O8 -176°; O6-P7-O9-H16 -98°; O6-P7-O10-H17 166° | 9.8